Vibrations (calculated, isolated molecules, harmonic):

**FC=C=CC[SiH3], C4H7FSi**

Harmonic vibrations (cm^-1): 43, 104, 148, 159, 212, 374, 485, 519, 610, 618, 729, 797, 848, 898, 943, 961, 964, 969, 1070, 1168, 1190, 1197, 1332, 1446, 1464, 2034, 2251, 2255, 2262, 3046, 3107, 3135, 3220
Zero-point energy: 58.0 kcal/mol
Entropy at 298.15 K (vibrations below 60 cm^-1 counted as 60): 366.6 J/(mol K)
Rotational constants (GHz): 10.280, 0.945, 0.920

**FCC=C=CCc1ccc(C(F)(F)F)cc1, C12H10F4**

Harmonic vibrations (cm^-1): 4, 21, 29, 56, 68, 79, 120, 179, 185, 256, 275, 320, 332, 405, 417, 424, 436, 508, 527, 574, 584, 602, 646, 684, 713, 748, 782, 818, 855, 865, 882, 922, 955, 976, 990, 994, 1038, 1042, 1091, 1101, 1126, 1150, 1177, 1194, 1205, 1209, 1236, 1259, 1290, 1337, 1347, 1351, 1360, 1399, 1449, 1463, 1492, 1513, 1562, 1631, 1670, 2029, 3037, 3060, 3077, 3121, 3152, 3163, 3179, 3183, 3206, 3215
Zero-point energy: 120.6 kcal/mol
Entropy at 298.15 K (vibrations below 60 cm^-1 counted as 60): 521.3 J/(mol K)
Rotational constants (GHz): 0.744, 0.283, 0.232

**FCCC=C=CC1CCC1, C9H13F**

Harmonic vibrations (cm^-1): 29, 40, 81, 111, 129, 182, 205, 289, 371, 388, 456, 530, 550, 646, 756, 792, 794, 823, 899, 907, 913, 938, 952, 983, 1040, 1048, 1080, 1103, 1112, 1138, 1184, 1203, 1230, 1238, 1257, 1259, 1266, 1273, 1285, 1301, 1348, 1380, 1421, 1470, 1477, 1482, 1491, 1518, 1520, 2022, 3043, 3055, 3057, 3057, 3069, 3072, 3098, 3116, 3116, 3120, 3123, 3134, 3155
Zero-point energy: 124.6 kcal/mol
Entropy at 298.15 K (vibrations below 60 cm^-1 counted as 60): 431.4 J/(mol K)
Rotational constants (GHz): 3.620, 0.412, 0.407